**Calculated reaction energies (gas phase, 298.15 K, machine-learned potential, ±2 kJ/mol)**

{"reaction": "C=NC(=O)COC(C)=O + [H][H] (hydrogen) ⇌ CNC(=O)COC(C)=O", "delta_h_kj_per_mol": -155.8, "delta_g_kj_per_mol": -124.2}
{"reaction": "C=NC(=O)COC(C)=O + ClCl (chlorine) ⇌ C=NC(=O)C(Cl)OC(C)=O + Cl (hydrogen chloride)", "delta_h_kj_per_mol": -104.2, "delta_g_kj_per_mol": -101.8}
{"reaction": "C=NC(=O)COC(C)=O + O (water) ⇌ C=NC(=O)CO + CC(=O)O (acetic acid)", "delta_h_kj_per_mol": 7.7, "delta_g_kj_per_mol": 0.6}
{"reaction": "C=NC(=O)COC(C)=O + C (methane) ⇌ C=NC(=O)COC=O + CC (ethane)", "delta_h_kj_per_mol": 44.3, "delta_g_kj_per_mol": 43.2}
{"reaction": "CC(=O)OC(C)[N+](=O)[O-] + C (methane) ⇌ CC (ethane) + CC(OC=O)[N+](=O)[O-]", "delta_h_kj_per_mol": 47.0, "delta_g_kj_per_mol": 45.7}
{"reaction": "CC(=O)OC(C)[N+](=O)[O-] + 3 [H][H] (hydrogen) ⇌ CC(=O)OC(C)N + 2 O (water)", "delta_h_kj_per_mol": -458.1, "delta_g_kj_per_mol": -444.8}
{"reaction": "CC(=O)OC(C)[N+](=O)[O-] + ClCl (chlorine) ⇌ CC(OC(=O)CCl)[N+](=O)[O-] + Cl (hydrogen chloride)", "delta_h_kj_per_mol": -91.5, "delta_g_kj_per_mol": -88.2}
{"reaction": "CC(=O)OC(C)[N+](=O)[O-] + O (water) ⇌ CC(=O)O (acetic acid) + CC(O)[N+](=O)[O-]", "delta_h_kj_per_mol": -0.1, "delta_g_kj_per_mol": -7.2}
{"reaction": "CSCNOC(C)=O + ClCl (chlorine) ⇌ CC(=O)ONCSCCl + Cl (hydrogen chloride)", "delta_h_kj_per_mol": -115.7, "delta_g_kj_per_mol": -112.7}
{"reaction": "CSCNOC(C)=O + C (methane) ⇌ CC (ethane) + CSCNOC=O", "delta_h_kj_per_mol": 44.8, "delta_g_kj_per_mol": 44.0}
{"reaction": "CSCNOC(C)=O + OO (hydrogen peroxide) ⇌ CC(=O)ONCS(C)=O + O (water)", "delta_h_kj_per_mol": -205.6, "delta_g_kj_per_mol": -196.1}
{"reaction": "CSCNOC(C)=O + ClCl (chlorine) ⇌ CSCNOC(=O)CCl + Cl (hydrogen chloride)", "delta_h_kj_per_mol": -85.0, "delta_g_kj_per_mol": -84.8}
{"reaction": "O=C(CCl)C(O)O + ClCl (chlorine) ⇌ O=C(CCl)C(O)(O)Cl + Cl (hydrogen chloride)", "delta_h_kj_per_mol": -139.1, "delta_g_kj_per_mol": -135.8}
{"reaction": "O=C(CCl)C(O)O + CO (methanol) ⇌ COC(O)(CCl)C(O)O", "delta_h_kj_per_mol": -56.2, "delta_g_kj_per_mol": 1.3}
{"reaction": "O=C(CCl)C(O)O + O (water) ⇌ OC(O)C(O)(O)CCl", "delta_h_kj_per_mol": -48.5, "delta_g_kj_per_mol": 3.0}
{"reaction": "O=C(CCl)C(O)O + C (methane) ⇌ CC(O)O + O=CCCl", "delta_h_kj_per_mol": 24.1, "delta_g_kj_per_mol": 14.4}
{"reaction": "ClCC#CCCl + ClCl (chlorine) ⇌ ClCC#CC(Cl)Cl + Cl (hydrogen chloride)", "delta_h_kj_per_mol": -98.4, "delta_g_kj_per_mol": -97.8}
{"reaction": "ClCC#CCCl + O (water) ⇌ OCC#CCCl + Cl (hydrogen chloride)", "delta_h_kj_per_mol": 18.7, "delta_g_kj_per_mol": 18.4}
{"reaction": "ClCC#CCCl + C (methane) ⇌ C#CCCl (chloromethylacetylene) + CCCl (chloroethane)", "delta_h_kj_per_mol": 9.2, "delta_g_kj_per_mol": 2.3}
{"reaction": "ClCC#CCCl + C (methane) ⇌ CC#CCCl + CCl (chloromethane)", "delta_h_kj_per_mol": -3.0, "delta_g_kj_per_mol": -11.5}
{"reaction": "CC(=S)OCO + ClCl (chlorine) ⇌ OCOC(=S)CCl + Cl (hydrogen chloride)", "delta_h_kj_per_mol": -98.5, "delta_g_kj_per_mol": -95.9}
{"reaction": "CC(=S)OCO ⇌ CC(=S)OC=O + [H][H] (hydrogen)", "delta_h_kj_per_mol": 68.9, "delta_g_kj_per_mol": 28.8}
{"reaction": "CC(=S)OCO + ClCl (chlorine) ⇌ CC(=S)OC(O)Cl + Cl (hydrogen chloride)", "delta_h_kj_per_mol": -117.3, "delta_g_kj_per_mol": -116.5}
{"reaction": "CC(=S)OCO + C (methane) ⇌ CC (ethane) + OCOC=S", "delta_h_kj_per_mol": 39.7, "delta_g_kj_per_mol": 38.0}
{"reaction": "FCC=CS + BrBr (bromine) ⇌ FCC(Br)C(S)Br", "delta_h_kj_per_mol": -100.4, "delta_g_kj_per_mol": -51.2}
{"reaction": "FCC=CS + Br (hydrogen bromide) ⇌ FCCC(S)Br", "delta_h_kj_per_mol": -65.7, "delta_g_kj_per_mol": -20.2}
{"reaction": "FCC=CS + O (water) ⇌ OC(S)CCF", "delta_h_kj_per_mol": -52.1, "delta_g_kj_per_mol": -4.4}
{"reaction": "FCC=CS + C (methane) ⇌ CC=CS + CF (fluoromethane)", "delta_h_kj_per_mol": 18.9, "delta_g_kj_per_mol": 14.0}
{"reaction": "O=C(O)c1ccccc1 (benzoic acid) + CN (methylamine) ⇌ CNC(=O)c1ccccc1 + O (water)", "delta_h_kj_per_mol": -23.2, "delta_g_kj_per_mol": -20.7}
{"reaction": "O=C(O)c1ccccc1 (benzoic acid) + CO (methanol) ⇌ COC(=O)c1ccccc1 (methoxycarbonylbenzene) + O (water)", "delta_h_kj_per_mol": -20.6, "delta_g_kj_per_mol": -15.6}
{"reaction": "O=C(O)c1ccccc1 (benzoic acid) + O[N+](=O)[O-] (nitric acid) ⇌ O=C(O)c1ccc([N+](=O)[O-])cc1 + O (water)", "delta_h_kj_per_mol": -121.3, "delta_g_kj_per_mol": -115.8}
{"reaction": "O=C(O)c1ccccc1 (benzoic acid) ⇌ c1ccccc1 (benzene) + O=C=O (carbon dioxide)", "delta_h_kj_per_mol": -16.6, "delta_g_kj_per_mol": -54.8}